**Calculated conformers (isolated molecules, atoms numbered as in the SMILES, hydrogens last, ±0.004 eV)**

C=CCN(C)/C=C/c1ccc(Cl)cc1

conformer	shape	ΔE (eV)
1	C1-C2-C3-N4 121°; C2-C3-N4-C5 -65°; C3-N4-C6-C7 -149°; C6-C7-C8-C9 -158°	0.000
2	C1-C2-C3-N4 118°; C2-C3-N4-C5 -67°; C3-N4-C6-C7 -151°; C6-C7-C8-C9 17°	0.000
3	C1-C2-C3-N4 -10°; C2-C3-N4-C5 -74°; C3-N4-C6-C7 -159°; C6-C7-C8-C9 18°	0.007
4	C1-C2-C3-N4 -9°; C2-C3-N4-C5 -75°; C3-N4-C6-C7 -161°; C6-C7-C8-C9 173°	0.013
5	C1-C2-C3-N4 118°; C2-C3-N4-C5 71°; C3-N4-C6-C7 151°; C6-C7-C8-C9 158°	0.035

C=CCN(C)/C=C\c1ccc(Cl)cc1

conformer	shape	ΔE (eV)
1	C1-C2-C3-N4 -8°; C2-C3-N4-C5 -79°; C3-N4-C6-C7 -49°; C6-C7-C8-C9 157°	0.000
2	C1-C2-C3-N4 -123°; C2-C3-N4-C5 72°; C3-N4-C6-C7 55°; C6-C7-C8-C9 25°	0.007
3	C1-C2-C3-N4 119°; C2-C3-N4-C5 -65°; C3-N4-C6-C7 53°; C6-C7-C8-C9 -156°	0.032
4	C1-C2-C3-N4 -117°; C2-C3-N4-C5 65°; C3-N4-C6-C7 -54°; C6-C7-C8-C9 -26°	0.032
5	C1-C2-C3-N4 117°; C2-C3-N4-C5 -73°; C3-N4-C6-C7 -153°; C6-C7-C8-C9 -140°	0.040

C=CCN(C)/C=C/c1ccccc1

conformer	shape	ΔE (eV)
1	C1-C2-C3-N4 121°; C2-C3-N4-C5 -65°; C3-N4-C6-C7 -148°; C6-C7-C8-C9 -159°	0.000
2	C1-C2-C3-N4 -120°; C2-C3-N4-C5 66°; C3-N4-C6-C7 150°; C6-C7-C8-C9 167°	0.001
3	C1-C2-C3-N4 -9°; C2-C3-N4-C5 -75°; C3-N4-C6-C7 -161°; C6-C7-C8-C9 -12°	0.016
4	C1-C2-C3-N4 121°; C2-C3-N4-C5 -70°; C3-N4-C6-C7 7°; C6-C7-C8-C9 -23°	0.035
5	C1-C2-C3-N4 -120°; C2-C3-N4-C5 -70°; C3-N4-C6-C7 -150°; C6-C7-C8-C9 -158°	0.037

C=CCN(C)/C=C\c1ccccc1

conformer	shape	ΔE (eV)
1	C1-C2-C3-N4 123°; C2-C3-N4-C5 -72°; C3-N4-C6-C7 -54°; C6-C7-C8-C9 -27°	0.000
2	C1-C2-C3-N4 119°; C2-C3-N4-C5 -64°; C3-N4-C6-C7 54°; C6-C7-C8-C9 26°	0.026
3	C1-C2-C3-N4 117°; C2-C3-N4-C5 -73°; C3-N4-C6-C7 -150°; C6-C7-C8-C9 45°	0.035
4	C1-C2-C3-N4 -124°; C2-C3-N4-C5 -83°; C3-N4-C6-C7 40°; C6-C7-C8-C9 -144°	0.042

C=CN(C)CC(=C)C

conformer	shape	ΔE (eV)
1	C1-C2-N3-C4 7°; C2-N3-C5-C6 -89°; N3-C5-C6-C7 -120°	0.000
2	C1-C2-N3-C4 6°; C2-N3-C5-C6 -80°; N3-C5-C6-C7 9°	0.024
3	C1-C2-N3-C4 -148°; C2-N3-C5-C6 73°; N3-C5-C6-C7 -143°	0.071
4	C1-C2-N3-C4 -160°; C2-N3-C5-C6 -95°; N3-C5-C6-C7 -117°	0.080
5	C1-C2-N3-C4 177°; C2-N3-C5-C6 -91°; N3-C5-C6-C7 2°	0.090

C=CN(C)CC(C)=O

conformer	shape	ΔE (eV)
1	C1-C2-N3-C4 149°; C2-N3-C5-C6 -73°; N3-C5-C6-C7 -30°	0.000
2	C1-C2-N3-C4 -5°; C2-N3-C5-C6 87°; N3-C5-C6-C7 -50°	0.012
3	C1-C2-N3-C4 -8°; C2-N3-C5-C6 78°; N3-C5-C6-C7 -174°	0.034
4	C1-C2-N3-C4 143°; C2-N3-C5-C6 -163°; N3-C5-C6-C7 50°	0.059

19
C=CN(C)CC(C)=O conformer 1, 0.000 eV
C 0.83 -1.26 1.54
C 0.67 0.06 1.36
N -0.14 0.68 0.42
C -0.68 1.97 0.81
C -1.05 -0.17 -0.29
C -0.38 -1.07 -1.33
C 0.86 -0.56 -1.99
O -0.89 -2.13 -1.62
H 0.28 -2.00 0.99
H 1.55 -1.60 2.27
H 1.25 0.76 1.96
H -1.00 2.51 -0.07
H 0.10 2.55 1.30
H -1.53 1.88 1.50
H -1.74 0.46 -0.85
H -1.65 -0.81 0.37
H 1.13 -1.22 -2.81
H 0.72 0.46 -2.34
H 1.67 -0.53 -1.25

19
C=CN(C)CC(C)=O conformer 2, 0.012 eV
C 2.44 0.28 0.06
C 1.36 -0.23 0.67
N 0.33 -0.93 0.07
C 0.35 -1.05 -1.36
C -0.97 -0.90 0.69
C -1.84 0.28 0.25
C -1.23 1.65 0.31
O -2.98 0.09 -0.13
H 2.59 0.22 -1.00
H 3.21 0.74 0.66
H 1.25 -0.14 1.74
H -0.48 -1.69 -1.67
H 1.28 -1.51 -1.68
H 0.25 -0.08 -1.87
H -0.84 -0.85 1.78
H -1.52 -1.81 0.46
H -1.94 2.38 -0.04
H -0.93 1.87 1.34
H -0.32 1.69 -0.28

19
C=CN(C)CC(C)=O conformer 3, 0.034 eV
C -0.98 2.62 -0.63
C -1.09 1.29 -0.57
N -0.75 0.47 0.49
C -0.06 1.08 1.60
C -0.42 -0.89 0.18
C 0.98 -1.13 -0.39
C 1.27 -2.54 -0.84
O 1.78 -0.23 -0.48
H -0.54 3.21 0.17
H -1.35 3.14 -1.49
H -1.52 0.75 -1.41
H 0.91 1.49 1.31
H 0.10 0.33 2.38
H -0.67 1.87 2.02
H -0.51 -1.51 1.08
H -1.15 -1.29 -0.53
H 0.88 -3.27 -0.13
H 2.34 -2.67 -0.96
H 0.78 -2.71 -1.80

19
C=CN(C)CC(C)=O conformer 4, 0.059 eV
C 2.30 0.48 1.42
C 1.69 0.82 0.27
N 0.42 0.45 -0.16
C -0.29 1.49 -0.88
C -0.41 -0.25 0.79
C -1.58 -0.95 0.12
C -1.26 -1.83 -1.06
O -2.70 -0.84 0.56
H 1.83 -0.10 2.19
H 3.32 0.79 1.58
H 2.22 1.43 -0.45
H -0.65 2.28 -0.21
H -1.15 1.07 -1.40
H 0.37 1.94 -1.62
H -0.81 0.41 1.57
H 0.19 -1.03 1.27
H -0.64 -2.67 -0.72
H -2.18 -2.21 -1.49
H -0.67 -1.29 -1.79